Enthalpies of isomers, calculated (gas phase, 298.15 K)

C7H9NO3 (±0.009 eV):

isomer                    enthalpy above the lowest of these (eV)
NC(=O)/C=C(\C(=O)O)C1CC1  0.000
NC(=O)/C=C(/C(=O)O)C1CC1  0.082

C20H27NS2 (±0.014 eV):

isomer                                         enthalpy above the lowest of these (eV)
C(=N\c1ccccc1S[C@@]12CCCC[C@H]1CSCC2)/C1CCC1   0.000
C(=N\c1ccccc1S[C@@]12CCCC[C@@H]1CSCC2)/C1CCC1  0.001
C(=N/c1ccccc1S[C@@]12CCCC[C@H]1CSCC2)/C1CCC1   0.014
C(=N/c1ccccc1S[C@@]12CCCC[C@@H]1CSCC2)/C1CCC1  0.042

C14H19N3O (±0.012 eV):

isomer                                       enthalpy above the lowest of these (eV)
C#C[C@@]1([C@H](C)c2cnccn2)CCC[C@H](NO)C1    0.000
C#C[C@@]1([C@@H](C)c2cnccn2)CCC[C@H](NO)C1   0.002
C#C[C@@]1([C@@H](C)c2cnccn2)CCC[C@@H](NO)C1  0.024
C#C[C@@]1([C@H](C)c2cnccn2)CCC[C@@H](NO)C1   0.085

C10H13N5S2 (±0.012 eV):

isomer                               enthalpy above the lowest of these (eV)
N[C@@H]1C[C@H](CNc2cncc3snnc23)CS1   0.000
N[C@@H]1C[C@@H](CNc2cncc3snnc23)CS1  0.052

C13H25NO (±0.011 eV):

isomer                                enthalpy above the lowest of these (eV)
CCC(C)(C)[C@@H]1CCC[C@H](NC(C)=O)C1   0.000
CCC(C)(C)[C@@H]1CCC[C@@H](NC(C)=O)C1  0.012

C9H8FNO (±0.02 eV):

isomer                      enthalpy above the lowest of these (eV)
OCc1c[nH]c2cc(F)ccc12       0.000
O=C1C[C@@H](c2ccc(F)cc2)N1  0.209
N#CC[C@@H](O)c1ccc(F)cc1    0.253
NCc1ccc2cc(F)oc2c1          0.462

C8H12O (±0.008 eV):

isomer              enthalpy above the lowest of these (eV)
C=C/C=C(/C)CC(C)=O  0.000
C=C/C=C(\C)CC(C)=O  0.011

C15H15NO (±0.03 eV):

isomer                      enthalpy above the lowest of these (eV)
CC(=O)NC(c1ccccc1)c1ccccc1  0.000
O=CN(Cc1ccccc1)Cc1ccccc1    0.366
Cc1ccc(C/N=C/Oc2ccccc2)cc1  1.169